**Geometry and vibrations (calculated, gas phase, Å, at the energy minimum)**

C=Cc1nonc1[C@@](O)(NN)n1cnnn1, C6H8N8O2

Vibrational wavenumbers, cm⁻¹: 41, 54, 67, 71, 127, 135, 181, 220, 236, 249, 315, 326, 382, 401, 415, 425, 514, 536, 616, 625, 662, 668, 683, 720, 730, 793, 846, 881, 915, 938, 946, 954, 985, 996, 1013, 1017, 1050, 1058, 1068, 1115, 1156, 1170, 1216, 1252, 1280, 1301, 1324, 1332, 1412, 1426, 1429, 1457, 1497, 1506, 1534, 1591, 1670, 1697, 3175, 3191, 3282, 3302, 3472, 3495, 3598, 3646
Zero-point energy: 456.9 kJ/mol
Entropy at 298.15 K (vibrations below 60 cm^-1 counted as 60): 490.6 J/(mol K)
Rotational constants (GHz): 0.913, 0.457, 0.349

24
C=Cc1nonc1[C@@](O)(NN)n1cnnn1 C6H8N8O2
N 1.711 -3.563 -0.345
N -0.395 1.669 -2.849
C 0.210 -0.318 0.193
H 2.720 -1.679 -0.410
N -1.018 -0.260 0.945
C -0.000 0.304 -1.159
H 1.091 0.112 1.785
C -0.564 3.048 0.506
H -0.900 -1.747 2.307
N 0.629 -1.732 0.025
H -1.401 -0.286 2.888
O 1.220 0.348 0.851
H -0.746 3.735 -1.469
N -0.255 -2.741 0.122
H -0.753 4.024 0.929
C -0.322 1.649 -1.541
H -0.388 2.227 1.180
H -1.718 -0.824 0.474
N 0.403 -3.829 -0.095
C -0.559 2.892 -0.818
C 1.826 -2.257 -0.270
N 0.105 -0.427 -2.231
O -0.136 0.400 -3.278
N -0.757 -0.743 2.261

CP(C)[C@@H]1CC[C@@H](C#N)OC1, C8H14NOP

Vibrational wavenumbers, cm⁻¹: 49, 58, 109, 160, 168, 198, 208, 226, 241, 270, 302, 313, 351, 429, 449, 512, 547, 562, 690, 729, 779, 826, 845, 870, 875, 907, 934, 962, 967, 999, 1044, 1073, 1122, 1127, 1144, 1184, 1230, 1268, 1302, 1316, 1329, 1336, 1340, 1373, 1383, 1402, 1410, 1466, 1471, 1476, 1484, 1485, 1494, 1506, 2302, 2984, 2985, 3012, 3023, 3025, 3027, 3054, 3091, 3108, 3114, 3114, 3121, 3130, 3132
Zero-point energy: 553.4 kJ/mol
Entropy at 298.15 K (vibrations below 60 cm^-1 counted as 60): 455.9 J/(mol K)
Rotational constants (GHz): 2.570, 0.460, 0.412

25
CP(C)[C@@H]1CC[C@@H](C#N)OC1 C8H14NOP
H 0.991 -1.279 -1.332
H 0.248 2.764 1.309
C 0.104 0.230 -0.071
H 2.183 3.175 -1.221
C -1.304 -1.586 0.948
H -0.315 -2.974 -0.370
C -2.374 -3.138 -0.647
H 1.977 3.083 1.544
N -3.309 -3.800 -0.800
H -0.737 0.930 -0.134
H -0.201 -0.103 2.053
H 1.218 1.750 2.400
H 0.446 2.824 -1.302
H 1.606 1.888 -2.270
H 0.808 -1.305 1.262
C 1.443 2.380 -1.312
C 0.114 -0.618 -1.335
C -1.189 -2.309 -0.389
H 0.146 -0.006 -2.233
P 1.682 1.192 0.070
C -0.088 -0.687 1.139
C 1.224 2.300 1.462
O -1.068 -1.400 -1.462
H -1.384 -2.318 1.752
H -2.220 -0.994 0.937

CC(=O)N(CCO)C(=O)C#Cc1[nH]c(F)cc1OC(F)(F)F, C12H10F4N2O4

Vibrational wavenumbers, cm⁻¹: 19, 28, 39, 45, 63, 73, 88, 93, 114, 138, 152, 166, 185, 211, 218, 233, 259, 272, 336, 342, 344, 357, 376, 415, 421, 445, 454, 473, 510, 532, 598, 601, 615, 621, 625, 661, 665, 681, 715, 735, 740, 770, 782, 795, 813, 926, 972, 996, 1038, 1044, 1067, 1075, 1086, 1147, 1178, 1188, 1199, 1232, 1257, 1283, 1300, 1304, 1330, 1351, 1352, 1384, 1410, 1416, 1438, 1459, 1482, 1489, 1497, 1521, 1531, 1584, 1656, 1741, 1754, 2253, 3069, 3072, 3098, 3127, 3152, 3156, 3178, 3292, 3445, 3853
Zero-point energy: 581.4 kJ/mol
Entropy at 298.15 K (vibrations below 60 cm^-1 counted as 60): 634.1 J/(mol K)
Rotational constants (GHz): 0.379, 0.175, 0.123

32
CC(=O)N(CCO)C(=O)C#Cc1[nH]c(F)cc1OC(F)(F)F C12H10F4N2O4
N -1.406 -0.542 -2.204
C 3.297 0.125 3.420
H 3.190 1.194 3.584
C -0.124 0.653 0.751
O -4.183 1.113 -0.676
H 4.243 -0.235 3.808
H 2.464 -0.351 3.932
C -1.006 0.482 -0.063
H 0.837 -1.734 -0.017
C -3.223 0.437 -1.384
H -4.522 -0.105 -3.115
C 0.961 0.685 1.703
F -3.474 0.817 1.413
H 2.478 -2.272 -0.391
F -4.974 2.282 0.940
C -2.411 -0.718 -3.073
H 1.653 0.618 -0.784
C 3.277 -0.194 1.956
C -3.876 1.698 0.504
C 2.243 -0.122 -0.251
C 1.726 -1.512 -0.603
O 1.313 -1.571 -1.969
C -3.566 -0.132 -2.628
H 2.087 -1.600 -2.533
O 4.198 -0.760 1.406
F -2.197 -1.390 -4.187
O 0.826 1.093 2.834
H -0.461 -0.910 -2.281
C -1.885 0.186 -1.113
H 3.286 -0.016 -0.536
F -2.927 2.619 0.376
N 2.155 0.164 1.181

O=C(NF)NC1CCC1, C5H9FN2O

Vibrational wavenumbers, cm⁻¹: 65, 91, 104, 126, 205, 292, 360, 377, 428, 500, 637, 658, 742, 769, 794, 879, 922, 932, 959, 973, 1023, 1065, 1076, 1159, 1173, 1203, 1239, 1260, 1265, 1273, 1287, 1292, 1413, 1446, 1482, 1492, 1520, 1551, 1820, 3074, 3081, 3082, 3085, 3135, 3149, 3157, 3502, 3636
Zero-point energy: 387.3 kJ/mol
Entropy at 298.15 K (vibrations below 60 cm^-1 counted as 60): 392.9 J/(mol K)
Rotational constants (GHz): 4.620, 0.825, 0.788

18
O=C(NF)NC1CCC1 C5H9FN2O
H 0.627 1.241 1.346
H -0.617 -0.621 2.404
H 1.875 -0.945 2.274
H -1.397 2.017 -2.535
F -2.515 0.609 -3.164
H 2.501 0.201 0.123
N -0.534 1.096 -0.328
N -1.967 1.305 -2.089
C -1.125 0.410 -1.342
C 0.322 0.458 0.652
H 1.350 -0.850 -0.745
C 1.319 -1.272 1.397
H 1.486 -2.334 1.242
H -0.952 1.977 -0.083
C -0.148 -0.786 1.436
C 1.557 -0.336 0.189
O -1.002 -0.761 -1.589
H -0.781 -1.410 0.811

CS[C@@H]1CCC[C@@H]1c1ccccc1, C12H16S

Vibrational wavenumbers, cm⁻¹: 34, 53, 78, 114, 146, 167, 205, 229, 248, 273, 359, 369, 411, 504, 570, 627, 636, 660, 672, 710, 742, 773, 814, 857, 868, 899, 916, 923, 957, 971, 978, 986, 991, 1004, 1019, 1023, 1052, 1066, 1088, 1126, 1153, 1173, 1202, 1206, 1225, 1237, 1266, 1283, 1310, 1322, 1329, 1341, 1347, 1353, 1359, 1401, 1471, 1486, 1491, 1494, 1495, 1516, 1534, 1630, 1652, 2995, 3043, 3046, 3049, 3057, 3062, 3100, 3107, 3116, 3132, 3150, 3163, 3180, 3190, 3202, 3209
Zero-point energy: 659.1 kJ/mol
Entropy at 298.15 K (vibrations below 60 cm^-1 counted as 60): 463.4 J/(mol K)
Rotational constants (GHz): 1.180, 0.536, 0.449

29
CS[C@@H]1CCC[C@@H]1c1ccccc1 C12H16S
H 0.276 1.543 3.849
C -2.291 0.406 1.957
H 1.991 -2.751 -1.543
H 1.822 0.806 -1.030
C 1.105 -2.267 -1.957
C -1.635 1.048 3.002
H 1.610 -1.119 0.306
H -2.202 1.531 3.785
C -1.564 -0.219 0.948
C 0.652 -0.817 -0.134
H 0.670 2.929 -0.695
H -3.371 0.390 1.927
H -0.973 3.294 -1.239
H 2.509 -0.736 -2.668
H 0.730 -2.899 -2.760
C -0.245 1.055 3.037
H -0.889 -1.805 -1.274
H 1.559 0.435 2.058
H -0.729 2.258 0.181
C -0.338 2.531 -0.796
C 0.476 0.428 2.027
H -0.033 -2.896 -0.177
C 1.449 -0.847 -2.445
C 0.086 -2.043 -0.844
H 0.908 -0.610 -3.361
H -2.089 -0.703 0.137
C 1.021 0.122 -1.313
S -0.338 1.142 -1.945
C -0.169 -0.208 0.965

N#Cn1ncc2c1[C@@H](B(O)O)[C@@H]1CCC[C@@H]21, C10H12BN3O2

Vibrational wavenumbers, cm⁻¹: 26, 58, 77, 90, 115, 123, 138, 199, 235, 269, 336, 351, 401, 445, 450, 484, 503, 534, 554, 576, 618, 628, 647, 683, 706, 760, 790, 813, 873, 877, 893, 895, 955, 963, 980, 999, 1028, 1042, 1062, 1079, 1130, 1143, 1169, 1182, 1215, 1232, 1240, 1260, 1270, 1284, 1292, 1319, 1328, 1351, 1365, 1387, 1403, 1409, 1433, 1448, 1493, 1506, 1509, 1521, 1587, 2308, 2972, 2996, 3028, 3054, 3056, 3071, 3100, 3111, 3125, 3252, 3869, 3874
Zero-point energy: 583.5 kJ/mol
Entropy at 298.15 K (vibrations below 60 cm^-1 counted as 60): 493.2 J/(mol K)
Rotational constants (GHz): 0.766, 0.487, 0.321

28
N#Cn1ncc2c1[C@@H](B(O)O)[C@@H]1CCC[C@@H]21 C10H12BN3O2
H -0.679 -0.628 2.836
N 0.913 0.533 -3.376
H 1.828 0.949 0.702
H -3.617 -0.885 -1.077
N -0.218 0.852 -2.657
H -4.172 0.704 0.593
C 0.162 -0.183 2.307
C 1.778 0.120 -2.460
O -2.690 -0.652 -1.014
H 2.141 -0.514 3.192
O -3.263 1.001 0.657
H 1.263 -1.997 2.889
H 0.290 0.834 2.680
N -2.308 1.677 -3.753
C 1.223 0.140 -1.160
C -0.048 0.618 -1.323
C 0.005 -0.182 0.800
C 1.455 -0.010 0.315
C 1.475 -1.008 2.487
B -2.378 0.358 -0.155
C -1.326 1.289 -3.275
H 2.757 -0.187 -2.788
H -0.767 1.802 0.309
C 2.150 -1.120 1.083
H 3.231 -1.008 1.140
C -0.860 0.778 -0.068
H -0.277 -1.196 0.490
H 1.934 -2.086 0.625